Electron affinities of radicals (computed, isolated molecules, 298.15 K, ±0.03 eV)

radical: anion | electron affinity (eV)
- CC(c1ccccn1)c1ccc(OC(F)(F)F)c2c1[N]CCCN2: CC(c1ccccn1)c1ccc(OC(F)(F)F)c2c1[N-]CCCN2 | 1.955
- CC(c1ccccn1)c1ccc(OC(F)(F)F)c2c1NCCC[N]2: CC(c1ccccn1)c1ccc(OC(F)(F)F)c2c1NCCC[N-]2 | 1.728